Isomers (computed, isolated molecules, 298.15 K):

**C6H10N2 (±0.18 kcal/mol)**

isomer: relative enthalpy (kcal/mol)
N#C[C@H]1CC[C@H](N)C1: 0.0
N#C[C@H]1CC[C@@H](N)C1: 1.0

**C11H20N4OSSi (±0.3 kcal/mol)**

C[Si](C)(C)[C@H]1CC[C@@H](NC(=O)c2ncn[nH]2)SC1: 0.0
C[Si](C)(C)[C@H]1CC[C@H](NC(=O)c2ncn[nH]2)SC1: 0.3

**C10H11FOS (±0.2 kcal/mol)**

C[S@](=O)c1cccc(/C=C/CF)c1: 0.0
C[S@](=O)c1cccc(/C=C\CF)c1: 2.0

**C5H11NO3 (±0.4 kcal/mol)**

CCCNC(=O)OCO: 0.0
CCNC(=O)OCOC: 13.0
CC(=O)OCNCCO: 16.2
COC(=O)CNCCO: 22.3
COCNCOC(C)=O: 22.3
N=C(CCO)OCCO: 29.3
COCNCC(=O)OC: 29.4
COCCC(=N)OCO: 32.4
COCOC(=N)CCO: 36.8
COCCOC(=N)CO: 42.0
CC(=O)ONCCCO: 45.6
COCCNOC(C)=O: 56.7

**C12H14FNS (±0.2 kcal/mol)**

C=C[C@H](N/C=C/c1ccc(F)cc1)SC: 0.0
C=C[C@H](N/C=C\c1ccc(F)cc1)SC: 0.1

**C5H7NO5 (±0.2 kcal/mol)**

CC(=O)O/C=C/[C@H](O)[N+](=O)[O-]: 0.0
CC(=O)O/C=C\[C@H](O)[N+](=O)[O-]: 0.4

**C13H10F4 (±0.7 kcal/mol)**

Fc1ccc([C@@H]2C=C[C@H](C(F)(F)F)C=C2)cc1: 0.0
FC(F)(F)c1ccc([C@@H]2C=C[C@H](F)C=C2)cc1: 2.6
Fc1ccc(/C=C/C=C/C=C/C(F)(F)F)cc1: 11.5

**C11H18N4O3 (±0.8 kcal/mol)**

CC(C)(NC#N)c1occ(CN)c1NOCCO: 0.0
CCOc1cnc(NC2CCC2)c(NO)c1NO: 29.4